Conformers (calculated, gas phase, atoms numbered as in the SMILES, hydrogens last, machine-learned potential, ±0.004 eV)

O=C(O)[C@@H]1CCN[C@H](OC(F)(F)F)C1

conformer	shape	energy above the lowest (eV)
1	O1-C2-O3-H15 2°; O1-C2-C4-C5 -8°; N7-C8-O9-C10 134°; C8-O9-C10-F11 56°; C2 on C4 axial; O9 on C8 axial	0.000
2	O1-C2-O3-H15 -2°; O1-C2-C4-C5 174°; N7-C8-O9-C10 134°; C8-O9-C10-F11 177°; C2 on C4 axial; O9 on C8 axial	0.057
3	O1-C2-O3-H15 0°; O1-C2-C4-C5 116°; N7-C8-O9-C10 99°; C8-O9-C10-F11 65°; C2 on C4 equatorial; O9 on C8 equatorial	0.124
4	O1-C2-O3-H15 1°; O1-C2-C4-C5 6°; N7-C8-O9-C10 100°; C8-O9-C10-F11 -55°; C2 on C4 equatorial; O9 on C8 equatorial	0.127

C=C(CO/C=C\C1CCC1)c1ccc(F)cc1

conformer	shape	energy above the lowest (eV)
1	C1-C2-C3-O4 133°; C2-C3-O4-C5 -64°; C3-O4-C5-C6 141°; C5-C6-C7-C8 129°; C1-C2-C11-C12 152°	0.000
2	C1-C2-C3-O4 136°; C2-C3-O4-C5 -61°; C3-O4-C5-C6 141°; C5-C6-C7-C8 135°; C1-C2-C11-C12 -31°	0.057
3	C1-C2-C3-O4 7°; C2-C3-O4-C5 80°; C3-O4-C5-C6 -161°; C5-C6-C7-C8 126°; C1-C2-C11-C12 149°	0.069
4	C1-C2-C3-O4 -3°; C2-C3-O4-C5 -80°; C3-O4-C5-C6 163°; C5-C6-C7-C8 130°; C1-C2-C11-C12 -41°	0.073

CP(C)CC(=O)Cc1n[nH]cc1B(O)O

conformer	shape	energy above the lowest (eV)
1	C1-P2-C4-C5 -78°; P2-C4-C5-O6 100°; C4-C5-C7-C8 -93°; C5-C7-C8-N9 95°; C11-C12-B13-O14 -152°; hydrogen bond O14-H···O6 1.85 Å	0.000
2	C1-P2-C4-C5 -60°; P2-C4-C5-O6 84°; C4-C5-C7-C8 -95°; C5-C7-C8-N9 96°; C11-C12-B13-O14 -153°; hydrogen bond O14-H···O6 1.83 Å	0.002
3	C1-P2-C4-C5 -41°; P2-C4-C5-O6 -79°; C4-C5-C7-C8 -163°; C5-C7-C8-N9 104°; C11-C12-B13-O14 -7°	0.167
4	C1-P2-C4-C5 -82°; P2-C4-C5-O6 89°; C4-C5-C7-C8 156°; C5-C7-C8-N9 84°; C11-C12-B13-O14 -159°	0.204
5	C1-P2-C4-C5 -66°; P2-C4-C5-O6 -67°; C4-C5-C7-C8 53°; C5-C7-C8-N9 53°; C11-C12-B13-O14 4°	0.288

CC[C@@H]1CC[C@@H](C(=O)N2CCCC2)[C@@H](S(=O)(=O)NC2CC2)C1

conformer	shape	energy above the lowest (eV)
1	C1-C2-C3-C4 -172°; C5-C6-C7-O8 88°; C6-C7-N9-C10 -14°; C6-C14-S15-O16 -152°; C14-S15-N18-C19 88°; C2 on C3 axial; C7 on C6 axial; S15 on C14 equatorial; hydrogen bond N18-H···O8 2.03 Å	0.000
2	C1-C2-C3-C4 -65°; C5-C6-C7-O8 31°; C6-C7-N9-C10 -6°; C6-C14-S15-O16 -74°; C14-S15-N18-C19 83°; C2 on C3 equatorial; C7 on C6 equatorial; S15 on C14 axial; hydrogen bond N18-H···O8 1.97 Å	0.052
3	C1-C2-C3-C4 -172°; C5-C6-C7-O8 33°; C6-C7-N9-C10 -8°; C6-C14-S15-O16 -71°; C14-S15-N18-C19 158°; C2 on C3 equatorial; C7 on C6 equatorial; S15 on C14 axial; hydrogen bond N18-H···O8 1.94 Å	0.093
4	C1-C2-C3-C4 -62°; C5-C6-C7-O8 70°; C6-C7-N9-C10 -10°; C6-C14-S15-O16 -19°; C14-S15-N18-C19 -126°; C2 on C3 axial; C7 on C6 axial; S15 on C14 equatorial	0.155
5	C1-C2-C3-C4 -66°; C5-C6-C7-O8 57°; C6-C7-N9-C10 -1°; C6-C14-S15-O16 -60°; C14-S15-N18-C19 -127°; C2 on C3 axial; C7 on C6 axial; S15 on C14 equatorial	0.162

CC[C@@H]1CC[C@@H](C(=O)N2CCCC2)[C@H](S(=O)(=O)NC2CC2)C1

conformer	shape	energy above the lowest (eV)
1	C1-C2-C3-C4 -173°; C5-C6-C7-O8 84°; C6-C7-N9-C10 -175°; C6-C14-S15-O16 -17°; C14-S15-N18-C19 66°; C2 on C3 equatorial; C7 on C6 equatorial; S15 on C14 equatorial; hydrogen bond N18-H···O8 2.11 Å	0.000
2	C1-C2-C3-C4 -63°; C5-C6-C7-O8 61°; C6-C7-N9-C10 178°; C6-C14-S15-O16 -173°; C14-S15-N18-C19 90°; C2 on C3 equatorial; C7 on C6 equatorial; S15 on C14 equatorial	0.007
3	C1-C2-C3-C4 -62°; C5-C6-C7-O8 78°; C6-C7-N9-C10 -13°; C6-C14-S15-O16 -155°; C14-S15-N18-C19 70°; C2 on C3 equatorial; C7 on C6 equatorial; S15 on C14 equatorial; hydrogen bond N18-H···O8 2.16 Å	0.013
4	C1-C2-C3-C4 64°; C5-C6-C7-O8 82°; C6-C7-N9-C10 177°; C6-C14-S15-O16 -18°; C14-S15-N18-C19 63°; C2 on C3 equatorial; C7 on C6 equatorial; S15 on C14 equatorial; hydrogen bond N18-H···O8 2.18 Å	0.042
5	C1-C2-C3-C4 -173°; C5-C6-C7-O8 69°; C6-C7-N9-C10 178°; C6-C14-S15-O16 178°; C14-S15-N18-C19 175°; C2 on C3 equatorial; C7 on C6 equatorial; S15 on C14 equatorial	0.112

CC[C@@H]1CC[C@H](C(=O)N2CCCC2)[C@@H](S(=O)(=O)NC2CC2)C1

conformer	shape	energy above the lowest (eV)
1	C1-C2-C3-C4 -60°; C5-C6-C7-O8 -68°; C6-C7-N9-C10 173°; C6-C14-S15-O16 -47°; C14-S15-N18-C19 86°; C2 on C3 axial; C7 on C6 equatorial; S15 on C14 equatorial	0.000
2	C1-C2-C3-C4 -169°; C5-C6-C7-O8 -68°; C6-C7-N9-C10 -1°; C6-C14-S15-O16 41°; C14-S15-N18-C19 -59°	0.094
3	C1-C2-C3-C4 -178°; C5-C6-C7-O8 127°; C6-C7-N9-C10 -173°; C6-C14-S15-O16 162°; C14-S15-N18-C19 148°; C2 on C3 axial; C7 on C6 equatorial; S15 on C14 equatorial; hydrogen bond N18-H···O8 2.05 Å	0.122
4	C1-C2-C3-C4 -57°; C5-C6-C7-O8 -102°; C6-C7-N9-C10 8°; C6-C14-S15-O16 18°; C14-S15-N18-C19 -70°; hydrogen bond N18-H···O8 2.19 Å	0.174
5	C1-C2-C3-C4 71°; C5-C6-C7-O8 -88°; C6-C7-N9-C10 8°; C6-C14-S15-O16 56°; C14-S15-N18-C19 165°	0.202